## Geometry (computed, gas phase, Å, at the energy minimum)

### CC(=O)c1cnc(Sc2ccccc2)nc1, C12H10N2OS

Rotational constants (GHz): 1.153, 0.234, 0.209

26
C12H10N2OS
N -0.027 -0.151 0.138
H -0.438 -1.352 1.764
H -0.131 -3.255 -2.062
C 1.598 3.808 0.961
H 2.556 2.373 -0.326
C -0.110 -2.394 -1.407
C 0.454 2.516 -0.716
C -0.672 -5.059 -0.185
C -0.748 3.134 -0.380
N 0.141 -1.227 -1.994
C 1.629 2.857 -0.052
H -1.707 4.562 0.898
H -0.896 -5.901 0.461
C -0.614 -3.806 0.649
H -1.440 -4.971 -0.954
C 0.167 -0.163 -1.183
C -0.333 -2.517 -0.038
H -1.652 2.864 -0.907
S 0.499 1.335 -2.033
H 2.509 4.071 1.479
H 0.281 -5.225 -0.688
O -0.789 -3.833 1.850
H 0.375 5.162 2.091
C -0.276 -1.332 0.695
C -0.774 4.084 0.634
C 0.397 4.421 1.304

### C[S@@](=O)CC(=N)OCC(C)(C)C, C8H17NO2S

Rotational constants (GHz): 1.800, 0.367, 0.352

29
C8H17NO2S
H 0.445 -1.939 -0.569
H 1.802 -2.313 1.536
H -2.389 0.490 1.571
C 0.567 -0.863 -0.436
C 2.002 0.971 0.471
C 3.004 -1.061 -0.575
H 2.917 -2.136 -0.735
H 0.541 -0.401 -1.424
H 2.954 1.208 0.947
H -2.901 -1.145 -1.559
H 3.962 -0.868 -0.092
H 1.202 1.367 1.095
N -1.918 -1.156 -1.304
H 3.014 -0.571 -1.550
H 1.970 1.482 -0.493
H -1.654 2.635 0.118
O -4.290 0.821 -1.424
O -0.533 -0.362 0.336
H -2.604 3.199 -1.285
H -1.651 1.696 -1.417
C 1.888 -1.232 1.651
C 1.861 -0.539 0.292
C -2.235 2.328 -0.750
H 1.068 -0.890 2.280
H 2.826 -1.020 2.167
C -1.754 -0.559 -0.199
H -3.598 -0.633 0.904
C -2.810 0.075 0.656
S -3.686 1.418 -0.210

### C=CO[C@@H](/C=C/c1ccco1)Cc1ccccc1, C16H16O2

Rotational constants (GHz): 0.492, 0.279, 0.195

34
C16H16O2
C 0.082 2.612 2.478
H 0.751 2.012 0.118
C 0.315 -0.081 -4.388
H -0.975 -1.734 -3.927
O -0.758 2.184 1.501
C -1.181 1.683 -0.759
C 0.151 -4.064 2.812
C -0.292 -0.574 1.779
H 1.904 2.813 3.444
H -1.848 -0.714 -1.857
H -0.818 -0.036 2.557
C 0.098 0.063 0.671
H 0.599 2.729 -2.515
C 0.709 -3.972 1.580
C 0.257 1.748 -2.821
C -1.120 -0.182 -2.455
C -0.626 -0.758 -3.621
H 1.203 -4.679 0.940
H 0.630 -0.476 -0.104
C 1.386 2.370 2.609
H -2.124 1.227 -0.458
C 0.755 1.176 -3.986
H 0.101 -4.947 3.424
H -1.350 2.753 -0.886
H -0.851 -2.437 4.009
H 1.484 1.710 -4.579
H 1.944 1.739 1.936
H 0.700 -0.527 -5.294
C -0.685 1.076 -2.041
C -0.183 1.508 0.390
H -0.460 3.219 3.189
C -0.048 -1.971 2.043
O 0.597 -2.708 1.094
C -0.345 -2.759 3.116